Vibrations of C[C@]1([N+](=O)[O-])CCC[C@@]2(N)C[C@H]21, C8H14N2O2, computed (isolated molecules, harmonic)

Harmonic vibrations (cm^-1): 41, 103, 132, 208, 243, 264, 270, 305, 328, 347, 384, 388, 396, 455, 497, 526, 569, 611, 693, 746, 771, 849, 862, 876, 902, 915, 933, 946, 981, 1006, 1052, 1068, 1076, 1080, 1106, 1138, 1172, 1207, 1228, 1263, 1279, 1305, 1324, 1328, 1379, 1385, 1387, 1400, 1415, 1431, 1472, 1492, 1496, 1501, 1509, 1518, 1598, 1661, 3007, 3033, 3048, 3054, 3065, 3105, 3114, 3127, 3147, 3154, 3183, 3244, 3487, 3571
Zero-point energy: 6.085 eV
Entropy at 298.15 K (vibrations below 60 cm^-1 counted as 60): 427.4 J/(mol K)
Rotational constants (GHz): 1.493, 0.797, 0.721